Enthalpies of homolysis (computed, isolated molecules, 298.15 K, machine-learned potential, ±1.9 kJ/mol):

O=CC#CCF:

bond,radicals formed,enthalpy of homolysis (kJ/mol)
C-C,[CH]=O (formyl radical) + [C]#CCF,480.5
C-C,[C]#CC=O + [CH2]F,514.4
C-F,[CH2]C#CC=O + [F] (fluorine atom),399.3
C-H,O=[C]C#CCF + [H] (hydrogen atom),366.7
C-H,O=CC#C[CH]F + [H] (hydrogen atom),362.8

C#CN1CCC(C(C)C)CC1:

bond,radicals formed,enthalpy of homolysis (kJ/mol)
C-N,[C]#C + CC(C)C1CC[N]CC1,482.2
C-C,C#CN1CC[CH]CC1 + C[CH]C (isopropyl radical),360.9
C-C,C#CN1CCC([CH]C)CC1 + [CH3] (methyl radical),365.3
C-H,[C]#CN1CCC(C(C)C)CC1 + [H] (hydrogen atom),471.7
C-H,C#CN1[CH]CC(C(C)C)CC1 + [H] (hydrogen atom),390.6
C-H,C#CN1C[CH]C(C(C)C)CC1 + [H] (hydrogen atom),419.8
C-H,C#CN1CC[C](C(C)C)CC1 + [H] (hydrogen atom),407.9
C-H,C#CN1CCC([C](C)C)CC1 + [H] (hydrogen atom),404.6
C-H,C#CN1CCC(C([CH2])C)CC1 + [H] (hydrogen atom),424.6

O=C(O)c1ccccc1C(=O)O:

bond,radicals formed,enthalpy of homolysis (kJ/mol)
C-O,O=[C]c1ccccc1C(=O)O + [OH] (hydroxyl radical),442.9
C-C,O=[C]O + O=C(O)c1[c]cccc1,421.8
O-H,[O]C(=O)c1ccccc1C(=O)O + [H] (hydrogen atom),457.7
C-H,O=C(O)c1[c]cccc1C(=O)O + [H] (hydrogen atom),477.0
C-H,O=C(O)c1c[c]ccc1C(=O)O + [H] (hydrogen atom),474.1

CSCC#CCBr:

bond,radicals formed,enthalpy of homolysis (kJ/mol)
C-S,[CH3] (methyl radical) + [S]CC#CCBr,316.2
C-S,C[S] + [CH2]C#CCBr,253.6
C-C,[CH2]SC + [C]#CCBr,491.3
C-C,[C]#CCSC + [CH2]Br,511.2
C-Br,[CH2]C#CCSC + [Br] (bromine atom),238.0
C-H,[CH2]SCC#CCBr + [H] (hydrogen atom),396.5
C-H,CS[CH]C#CCBr + [H] (hydrogen atom),340.5
C-H,CSCC#C[CH]Br + [H] (hydrogen atom),367.8

C=C(COC)C1CO1:

bond,radicals formed,enthalpy of homolysis (kJ/mol)
C-C,C=[C]C1CO1 + [CH2]OC,402.5
C-O,[CH2]C(=C)C1CO1 + C[O] (methoxy radical),298.9
C-O,C=C(C[O])C1CO1 + [CH3] (methyl radical),352.6
C-C,C=[C]COC + [CH]1CO1,446.5
C-H,[CH]=C(COC)C1CO1 + [H] (hydrogen atom),475.3
C-H,C=C([CH]OC)C1CO1 + [H] (hydrogen atom),342.3
C-H,[CH2]OCC(=C)C1CO1 + [H] (hydrogen atom),402.6
C-H,C=C(COC)[C]1CO1 + [H] (hydrogen atom),396.1
C-H,C=C(COC)C1[CH]O1 + [H] (hydrogen atom),435.2

CC(=O)Oc1cnccc1C(N)=O:

bond,radicals formed,enthalpy of homolysis (kJ/mol)
C-C,[CH3] (methyl radical) + NC(=O)c1ccncc1O[C]=O,395.4
C-O,C[C]=O (acetyl radical) + NC(=O)c1ccncc1[O],303.2
C-O,CC([O])=O + NC(=O)c1[c]cncc1,409.4
C-C,CC(=O)Oc1[c]ccnc1 + N[C]=O,418.2
C-N,CC(=O)Oc1cnccc1[C]=O + [NH2] (amino radical),417.4
C-H,[CH2]C(=O)Oc1cnccc1C(N)=O + [H] (hydrogen atom),413.6
C-H,CC(=O)Oc1[c]nccc1C(N)=O + [H] (hydrogen atom),451.2
C-H,CC(=O)Oc1cn[c]cc1C(N)=O + [H] (hydrogen atom),454.7
C-H,CC(=O)Oc1cnc[c]c1C(N)=O + [H] (hydrogen atom),468.8
N-H,CC(=O)Oc1cnccc1C([NH])=O + [H] (hydrogen atom),468.8

NC(F)c1ncsn1:

bond,radicals formed,enthalpy of homolysis (kJ/mol)
C-N,[NH2] (amino radical) + F[CH]c1ncsn1,360.3
C-F,N[CH]c1ncsn1 + [F] (fluorine atom),409.0
C-C,N[CH]F + [c]1ncsn1,439.8
N-H,[NH]C(F)c1ncsn1 + [H] (hydrogen atom),446.4
C-H,N[C](F)c1ncsn1 + [H] (hydrogen atom),367.8
C-H,NC(F)c1n[c]sn1 + [H] (hydrogen atom),472.6

CCC=CCC#N:

bond,radicals formed,enthalpy of homolysis (kJ/mol)
C-C,[CH3] (methyl radical) + [CH2]C=CCC#N,316.7
C-C,[CH2]C (ethyl radical) + [CH]=CCC#N,426.2
C-C,[CH]=CCC + [CH2]C#N,396.5
C-C,[CH2]C=CCC + [C]#N,444.2
C-H,[CH2]CC=CCC#N + [H] (hydrogen atom),426.5
C-H,C[CH]C=CCC#N + [H] (hydrogen atom),357.4
C-H,CC[C]=CCC#N + [H] (hydrogen atom),456.1
C-H,CCC=[C]CC#N + [H] (hydrogen atom),461.8
C-H,CCC=C[CH]C#N + [H] (hydrogen atom),338.9